Calculated positions (Å), a relaxed molecule. Atoms in the order of the SMILES, hydrogens last

13
C4H5F2NO
N 0.572 -1.784 -0.632
C 0.027 -0.715 -0.225
C 0.232 0.567 -0.979
C 0.883 1.658 -0.172
O 1.173 1.561 0.995
C -0.850 -0.644 1.011
F -1.234 -1.887 1.382
F -1.975 0.063 0.715
H 0.320 -2.563 -0.024
H 0.847 0.361 -1.855
H -0.725 0.957 -1.339
H 1.087 2.589 -0.727
H -0.355 -0.163 1.851

Bonds of each atom but hydrogen, with their lengths:
N1: C2 1.267, H9 1.020
C2: N1 1.267, C3 1.501, C6 1.517
C3: C2 1.501, C4 1.505, H10 1.090, H11 1.094
C4: C3 1.505, O5 1.206, H12 1.103
O5: C4 1.206
C6: C2 1.517, F7 1.353, F8 1.361, H13 1.087
F7: C6 1.353
F8: C6 1.361

Double bonds: N1=C2, C4=O5

SMILES: N=C(CC=O)C(F)F